Geometry (calculated, isolated molecules, Å, at the energy minimum):

45
C12H28N3PS
H -2.31 -1.06 -0.13
C -0.64 -2.07 1.82
C -1.54 -1.86 3.03
H 0.34 0.71 -3.89
C 1.21 0.24 -0.72
N -1.17 -3.16 1.00
H 3.39 1.08 2.25
H -0.68 3.68 -2.30
P 1.72 1.49 0.56
C 2.80 0.44 1.60
C -1.82 -0.27 0.44
H -0.26 -4.48 2.22
C 3.03 2.34 -0.41
H 3.48 -0.16 0.99
N 0.86 0.29 -3.13
H -1.21 -0.98 3.60
C -0.48 -0.80 0.97
H -2.24 3.50 -1.46
H -0.09 -0.04 1.66
H -2.19 4.08 -3.13
H -2.57 -1.71 2.73
H 0.14 -1.60 -0.96
H 1.84 0.49 -3.29
H 1.37 -1.64 0.29
H -1.34 -0.27 -2.11
H -1.17 1.77 0.12
H 2.21 -0.23 2.22
H -2.74 1.37 -0.56
H 3.75 1.63 -0.82
H 2.15 -0.09 -1.18
C 0.42 0.90 -1.87
H -1.50 -2.72 3.70
C -1.72 0.99 -0.41
H 0.37 -2.33 2.19
C -1.10 0.74 -1.79
H 0.63 1.98 -1.84
H 2.60 2.92 -1.22
S -1.91 1.74 -3.08
H -0.63 -3.22 0.14
H -2.46 -0.05 1.29
C -1.72 3.40 -2.41
N -1.07 -4.45 1.61
H 3.56 3.03 0.24
C 0.57 -1.02 -0.13
H -1.89 -4.58 2.18
SMILES: CS[C@@H]1CC[C@@H]([C@@H](C)NN)C[C@H](P(C)C)[C@H]1N

45
C12H28N3PS
P 0.29 -0.62 2.77
H -0.99 -0.70 -1.52
H -2.75 1.07 0.45
H 0.26 -0.86 -4.22
H 0.40 -2.61 -4.37
C 1.03 0.78 3.70
H 0.37 1.64 3.70
S -1.68 3.49 -0.13
C 0.09 -0.78 -1.43
C -0.43 2.17 -0.14
C 0.67 0.58 -1.85
H 1.18 0.47 4.74
H -1.52 -3.86 -2.38
C 0.41 -1.10 0.04
H 1.33 0.63 0.97
H -1.56 -2.69 -1.24
H -0.28 -1.88 0.39
H 1.63 0.75 -1.36
H -0.34 4.53 1.58
C 0.58 -1.92 -2.34
H 1.41 -1.53 0.08
H -1.64 3.56 2.30
H 2.64 -1.25 2.36
H 0.06 2.62 -2.16
N -2.01 0.38 0.52
H 0.51 2.63 0.19
C -1.38 4.23 1.49
H -2.00 5.12 1.55
H 1.96 -2.02 3.81
H 0.81 -3.43 -0.98
N 0.29 -3.27 -1.84
C 0.01 -1.81 -3.75
H 1.67 -1.87 -2.39
H -1.07 -1.89 -3.73
C 1.75 -1.74 2.78
H -0.86 1.59 1.83
C -0.77 1.07 0.87
H -2.26 -0.25 1.27
H 1.54 -2.65 2.22
N -1.08 -3.53 -1.53
H 2.00 1.08 3.28
C 0.39 0.07 1.04
C -0.28 1.74 -1.60
H -1.27 1.48 -2.00
H 0.89 0.56 -2.92
SMILES: CS[C@@H]1CC[C@@H]([C@H](C)NN)C[C@H](P(C)C)[C@@H]1N

35
C11H16N4O3S
H 0.70 0.59 1.76
C 0.21 -1.20 2.82
C 0.25 -0.65 -2.10
H -3.96 0.68 1.64
C -0.11 -0.82 0.38
H -0.06 -1.90 0.22
C 0.75 -0.49 1.59
N 1.72 2.06 -2.38
H 2.52 -1.24 -1.03
H 2.31 -1.92 1.18
H 0.75 -0.92 3.72
O -0.35 -1.69 -2.29
H -2.20 -0.92 -0.18
C -1.26 -0.83 2.96
C 2.14 -0.44 -0.41
H -4.01 2.26 0.84
O -2.02 -1.14 1.79
H -1.74 -1.39 3.76
H 0.31 -2.28 2.69
C 2.15 -0.84 1.09
H 0.32 -0.30 -4.10
H -4.10 0.78 -0.13
C 0.65 -0.14 -0.75
N 1.95 2.99 -4.40
O 2.20 3.15 -3.07
S -1.87 1.30 0.62
H -1.35 0.24 3.18
N 1.36 1.89 -4.57
H 2.94 -0.34 1.64
N 0.61 0.10 -3.22
C 1.22 1.31 -3.32
H 2.75 0.45 -0.60
C -1.58 -0.50 0.61
C -3.67 1.24 0.75
H 0.48 0.94 -0.71
SMILES: CS[C@@H]1OCC[C@H]2CC[C@@H](C(=O)Nc3nnon3)[C@@H]21

25
C10H8F2N2O3
C 0.99 0.63 0.58
H 1.67 -1.29 -0.10
C -0.52 0.23 -2.45
H 2.64 0.82 -0.78
H -1.30 1.09 3.06
N -1.43 -1.55 3.28
C 0.15 1.30 1.47
F -1.93 -0.62 -4.09
H -1.33 0.58 -1.80
H 2.18 2.34 0.03
C -0.83 -0.92 -3.36
H 0.11 2.38 1.46
C 1.03 -0.77 0.59
C -0.65 0.59 2.36
C 0.93 1.81 -1.58
N 0.65 0.73 -2.45
F -1.11 -2.01 -2.61
O -1.38 -2.77 3.22
O -2.11 -0.91 4.07
H 0.00 -1.15 -4.03
H 0.24 -2.57 1.49
C 0.23 -1.49 1.47
C -0.59 -0.79 2.34
O 0.52 2.92 -1.79
C 1.81 1.42 -0.41
SMILES: O=C(Cc1ccc([N+](=O)[O-])cc1)/N=C/C(F)F

25
C10H8F2N2O3
O 0.60 2.17 0.21
C -0.67 -0.19 -0.68
F 2.86 -0.03 0.37
C 1.04 1.63 -0.77
C -1.94 0.36 -0.51
O -3.18 -3.11 2.38
H -0.10 0.96 -2.41
F 4.89 0.78 0.47
O -4.63 -1.58 1.89
H -1.05 -2.92 1.32
C 3.35 1.90 -0.88
N -3.52 -2.09 1.80
H 3.31 1.68 1.30
C 3.58 1.12 0.40
C 0.35 0.51 -1.52
C -2.88 -0.25 0.29
C -1.28 -2.00 0.80
H 1.12 -0.19 -1.88
H 4.24 2.31 -1.35
N 2.22 2.09 -1.41
H 0.63 -1.80 -0.14
C -2.53 -1.43 0.94
H -3.87 0.16 0.44
H -2.19 1.29 -1.02
C -0.35 -1.37 -0.02
SMILES: O=C(Cc1ccc([N+](=O)[O-])cc1)/N=C\C(F)F

26
C11H11NO3
O 2.88 -0.41 -5.33
C -2.76 0.15 4.41
C 0.90 -0.44 -3.48
C 1.60 0.24 -0.87
C -1.53 0.22 3.54
C 2.20 -0.09 -3.15
H -3.47 0.93 4.13
H 3.59 0.51 -1.65
H -0.79 -0.54 3.83
H 0.66 -0.70 -4.50
C 2.57 0.25 -1.86
H -2.50 0.29 5.46
C 0.27 -0.10 -1.16
H 1.88 0.52 0.14
C -1.82 0.03 2.07
H -1.08 -0.70 -2.72
C -0.78 -0.12 -0.15
H -1.79 -0.34 -0.50
H -3.26 -0.80 4.30
H 0.32 0.30 1.61
C -0.06 -0.44 -2.48
N 3.22 -0.09 -4.20
O 4.36 0.24 -3.88
H -1.01 1.17 3.65
C -0.64 0.09 1.16
O -2.94 -0.17 1.65
SMILES: CCC(=O)/C=C/c1ccc([N+](=O)[O-])cc1